Geometry and vibrations of c1ncc2cc(/N=N/[C@@H]3C[C@H]4NCCCC[C@H]4CS3)nnc2n1, C15H19N7S, calculated (gas phase, Å, at the energy minimum):

42
C15H19N7S
C 0.5762 5.4525 -5.0517
N -0.1665 4.3672 -5.4369
C -0.5411 3.5601 -4.4822
C -0.1987 3.7885 -3.1225
C -0.5456 2.9683 -2.0455
C -0.1138 3.3864 -0.8113
N -0.4128 2.6886 0.3967
N -0.4639 1.4563 0.2286
C -0.8389 0.7485 1.4585
C 0.3031 -0.1654 1.8837
C 0.6017 -1.3132 0.9178
N 1.8435 -1.9602 1.3272
C 1.8019 -2.9142 2.4315
C 1.1457 -4.2596 2.1103
C -0.3837 -4.2945 2.2259
C -1.0918 -2.9680 1.9527
C -0.6155 -2.2364 0.6943
C -1.7394 -1.4259 0.0504
S -2.3861 -0.1188 1.1233
N 0.5841 4.5290 -0.5956
N 0.9351 5.2893 -1.5892
C 0.5592 4.9395 -2.8518
N 0.9509 5.7808 -3.8445
H 0.8808 6.1070 -5.8566
H -1.1291 2.6905 -4.7551
H -1.1246 2.0626 -2.1594
H -1.0620 1.4786 2.2382
H 0.0725 -0.5423 2.8804
H 1.2091 0.4366 1.9702
H 0.8239 -0.8564 -0.0504
H 2.2628 -2.4127 0.5260
H 2.8364 -3.0895 2.7291
H 1.3163 -2.4402 3.2869
H 1.5648 -5.0265 2.7651
H 1.4506 -4.5337 1.0967
H -0.6611 -4.6193 3.2305
H -0.7710 -5.0554 1.5450
H -2.1634 -3.1624 1.8658
H -0.9938 -2.3143 2.8191
H -0.3158 -2.9853 -0.0492
H -2.5979 -2.0608 -0.1692
H -1.4021 -0.9751 -0.8831

Harmonic vibrations (cm^-1): 18, 25, 33, 66, 85, 93, 128, 142, 165, 174, 189, 237, 255, 306, 312, 326, 340, 354, 378, 394, 415, 422, 448, 474, 497, 518, 538, 557, 581, 601, 619, 650, 658, 692, 716, 728, 738, 771, 801, 812, 818, 839, 841, 871, 897, 906, 932, 946, 954, 974, 982, 992, 1009, 1011, 1040, 1047, 1058, 1069, 1089, 1110, 1116, 1138, 1141, 1163, 1186, 1204, 1212, 1227, 1252, 1266, 1267, 1275, 1290, 1294, 1311, 1319, 1331, 1346, 1349, 1354, 1367, 1379, 1386, 1391, 1395, 1413, 1417, 1422, 1452, 1469, 1470, 1480, 1487, 1493, 1503, 1513, 1520, 1562, 1576, 1624, 1646, 2993, 3020, 3030, 3035, 3040, 3043, 3050, 3052, 3060, 3069, 3075, 3083, 3093, 3104, 3104, 3156, 3201, 3202, 3528
Zero-point energy: 215.3 kcal/mol
Entropy at 298.15 K (vibrations below 60 cm^-1 counted as 60): 591.2 J/(mol K)
Rotational constants (GHz): 0.593, 0.094, 0.094